Geometry (calculated, gas phase, Å, at the energy minimum)

CC(=O)OC/N=C/CC(N)=O, C6H10N2O3:

Rotational constants (GHz): 1.920, 0.631, 0.536

21
CC(=O)OC/N=C/CC(N)=O C6H10N2O3
C -0.90 2.23 -2.04
C -1.15 0.96 -1.28
O -0.87 -0.15 -1.66
O -1.71 1.21 -0.08
C -2.04 0.04 0.69
N -0.96 -0.64 1.34
C 0.22 -0.16 1.28
C 1.38 -0.92 1.83
C 2.27 -1.53 0.75
N 1.70 -1.69 -0.47
O 3.41 -1.86 1.00
H -0.51 1.99 -3.02
H -1.83 2.79 -2.13
H -0.20 2.84 -1.49
H -2.53 -0.68 0.04
H -2.74 0.39 1.44
H 0.44 0.78 0.77
H 1.01 -1.74 2.45
H 2.02 -0.28 2.43
H 2.25 -2.13 -1.18
H 0.75 -1.44 -0.68

CC(=O)OC/N=C/CO, C5H9NO3:

Rotational constants (GHz): 5.288, 0.634, 0.573

18
CC(=O)OC/N=C/CO C5H9NO3
C -2.60 -0.89 -1.81
C -1.32 -0.13 -1.96
O -0.94 0.42 -2.97
O -0.62 -0.11 -0.81
C 0.62 0.60 -0.88
N 1.30 0.60 0.38
C 0.82 0.02 1.39
C 1.58 0.06 2.68
O 2.78 0.78 2.58
H -3.19 -0.45 -1.00
H -3.15 -0.86 -2.74
H -2.38 -1.92 -1.54
H 0.43 1.63 -1.17
H 1.26 0.14 -1.63
H -0.13 -0.52 1.38
H 0.94 0.51 3.45
H 1.78 -0.97 3.00
H 2.81 1.09 1.66

CC(=O)OC/N=C\CO, C5H9NO3:

Rotational constants (GHz): 2.781, 1.126, 0.885

18
CC(=O)OC/N=C\CO C5H9NO3
C 0.54 -2.35 1.85
C 0.15 -1.35 0.81
O -0.82 -0.63 0.87
O 1.01 -1.36 -0.22
C 0.76 -0.37 -1.23
N 1.22 0.91 -0.73
C 0.42 1.89 -0.65
C -1.05 1.97 -0.98
O -1.79 2.05 0.22
H -0.27 -2.47 2.56
H 1.43 -1.98 2.36
H 0.79 -3.30 1.39
H -0.29 -0.41 -1.50
H 1.38 -0.66 -2.06
H 0.82 2.80 -0.22
H -1.39 1.15 -1.61
H -1.24 2.90 -1.52
H -1.65 1.20 0.67

CC(=O)OC/N=C/CS(C)(=O)=O, C6H11NO4S:

Rotational constants (GHz): 1.474, 0.489, 0.433

23
CC(=O)OC/N=C/CS(C)(=O)=O C6H11NO4S
C -0.05 2.58 -2.01
C -0.83 1.72 -1.07
O -1.39 0.70 -1.35
O -0.80 2.23 0.19
C -1.49 1.44 1.16
N -0.80 0.27 1.63
C 0.39 0.06 1.25
C 1.08 -1.21 1.63
S 1.43 -2.17 0.16
C -0.17 -2.53 -0.49
O 2.10 -1.30 -0.76
O 2.04 -3.40 0.58
H -0.31 2.32 -3.03
H 1.02 2.38 -1.86
H -0.22 3.63 -1.82
H -2.44 1.11 0.75
H -1.66 2.11 2.01
H 0.94 0.73 0.59
H 2.08 -1.03 2.04
H 0.49 -1.81 2.31
H 0.01 -3.12 -1.39
H -0.68 -1.60 -0.74
H -0.73 -3.11 0.24

CC(=O)OC/N=C\CS(C)(=O)=O, C6H11NO4S:

Rotational constants (GHz): 1.622, 0.442, 0.390

23
CC(=O)OC/N=C\CS(C)(=O)=O C6H11NO4S
C 2.80 2.20 0.42
C 1.65 1.28 0.69
O 1.48 0.20 0.18
O 0.81 1.81 1.59
C -0.36 1.02 1.85
N -1.30 1.22 0.78
C -1.78 0.22 0.16
C -1.47 -1.24 0.34
S -1.47 -2.11 -1.22
C -0.10 -1.43 -2.09
O -2.67 -1.75 -1.92
O -1.19 -3.49 -0.93
H 2.43 3.10 -0.05
H 3.52 1.71 -0.23
H 3.27 2.48 1.36
H -0.05 -0.01 2.03
H -0.78 1.44 2.76
H -2.51 0.44 -0.62
H -2.26 -1.74 0.89
H -0.51 -1.44 0.81
H 0.81 -1.58 -1.51
H -0.06 -1.96 -3.04
H -0.27 -0.37 -2.25

CC(=O)OC/N=C/C[N+](=O)[O-], C5H8N2O4:

Rotational constants (GHz): 2.721, 0.414, 0.373

19
CC(=O)OC/N=C/C[N+](=O)[O-] C5H8N2O4
C 2.13 2.57 -0.69
C 2.29 1.08 -0.69
O 3.32 0.48 -0.87
O 1.12 0.47 -0.44
C 1.19 -0.96 -0.38
N -0.07 -1.56 -0.09
C -1.09 -0.84 0.09
C -2.40 -1.51 0.36
N -3.07 -0.90 1.56
O -3.50 -1.66 2.41
O -3.15 0.31 1.58
H 1.90 2.91 0.31
H 3.05 3.03 -1.03
H 1.31 2.86 -1.34
H 1.55 -1.34 -1.34
H 1.90 -1.26 0.39
H -1.09 0.25 0.05
H -2.27 -2.57 0.56
H -3.10 -1.35 -0.46